Reaction energies, calculated (gas phase, 298.15 K, ±3 kJ/mol):

reaction                                                                              heat of reaction (kJ/mol)  Gibbs energy of reaction (kJ/mol)
CBr (bromomethane) + CC(N)CC(F)(F)F → NC(CBr)CC(F)(F)F + C (methane)                  -15                        -9
NCC(N)CC(F)(F)F + Br (hydrogen bromide) → NC(CBr)CC(F)(F)F + N (ammonia)              -18                        -21
NC(CC(F)(F)F)C(Cl)Br + Cl (hydrogen chloride) → NC(CBr)CC(F)(F)F + ClCl (chlorine)    107                        103
NC(Cl)(CBr)CC(F)(F)F + Cl (hydrogen chloride) → NC(CBr)CC(F)(F)F + ClCl (chlorine)    128                        123
NC(CCl)CC(F)(F)F + Br (hydrogen bromide) → NC(CBr)CC(F)(F)F + Cl (hydrogen chloride)  -9                         -9
CC(F)(F)F + CC(N)CBr → NC(CBr)CC(F)(F)F + C (methane)                                 0                          7
C=C(N)CC(F)(F)F + Br (hydrogen bromide) → NC(CBr)CC(F)(F)F                            -46                        -1